# Geometry (calculated, isolated molecules, Å, at the energy minimum)

## O=C(O)c1cccnc1/C=N\C=C\C1CCSCC1, C14H16N2O2S

35
O=C(O)c1cccnc1/C=N\C=C\C1CCSCC1 C14H16N2O2S
O -3.832 -2.002 -1.274
C -3.173 -2.740 -1.959
O -3.702 -3.423 -2.996
C -1.722 -3.007 -1.791
C -1.027 -3.736 -2.754
C 0.332 -3.942 -2.591
C 0.943 -3.412 -1.462
N 0.296 -2.718 -0.526
C -1.019 -2.510 -0.680
C -1.694 -1.781 0.435
N -1.324 -0.686 0.981
C -0.245 0.041 0.471
C 0.168 1.143 1.109
C 1.309 1.989 0.633
C 2.452 2.032 1.659
C 2.091 2.752 2.950
S 1.657 4.486 2.676
C 0.362 4.227 1.441
C 0.846 3.405 0.255
H -4.633 -3.172 -3.028
H -1.552 -4.124 -3.613
H 0.907 -4.498 -3.316
H 2.003 -3.551 -1.294
H -2.586 -2.251 0.836
H 0.246 -0.281 -0.443
H -0.359 1.417 2.016
H 1.702 1.522 -0.273
H 3.309 2.536 1.207
H 2.753 1.008 1.894
H 2.943 2.770 3.628
H 1.271 2.253 3.468
H -0.503 3.765 1.917
H 0.065 5.224 1.119
H 1.677 3.932 -0.219
H 0.039 3.328 -0.477

Rotational constants (GHz): 0.802, 0.126, 0.117

## CO[C@H]1CC[C@](OC)(N(C)C#N)[C@H]2CC[C@@H]21, C12H20N2O2

36
CO[C@H]1CC[C@](OC)(N(C)C#N)[C@H]2CC[C@@H]21 C12H20N2O2
C -0.457 0.438 4.155
O 0.503 -0.118 3.285
C 0.431 0.423 1.982
C 1.625 -0.140 1.209
C 1.682 0.275 -0.265
C 0.400 -0.059 -1.047
O 0.121 -1.441 -1.120
C 1.136 -2.248 -1.694
N 0.477 0.532 -2.391
C -0.638 0.256 -3.298
C 1.676 0.644 -2.975
N 2.711 0.785 -3.487
C -0.721 0.565 -0.242
C -2.252 0.380 -0.317
C -2.245 0.543 1.230
C -0.790 0.026 1.187
H -0.278 0.016 5.140
H -1.476 0.196 3.844
H -0.355 1.527 4.207
H 0.495 1.521 2.040
H 2.547 0.170 1.701
H 1.569 -1.228 1.287
H 2.549 -0.183 -0.740
H 1.829 1.354 -0.345
H 1.438 -1.884 -2.677
H 2.017 -2.305 -1.052
H 0.710 -3.241 -1.798
H -0.510 0.857 -4.194
H -1.564 0.540 -2.809
H -0.688 -0.799 -3.570
H -0.516 1.639 -0.198
H -2.512 -0.640 -0.597
H -2.827 1.090 -0.906
H -2.972 -0.021 1.808
H -2.291 1.597 1.507
H -0.824 -1.065 1.138

Rotational constants (GHz): 0.958, 0.368, 0.320

## CO[C@H]1CC[C@](OC)(N(C)C#N)[C@@H]2CC[C@H]12, C12H20N2O2

36
CO[C@H]1CC[C@](OC)(N(C)C#N)[C@@H]2CC[C@H]12 C12H20N2O2
C -1.920 -3.631 0.347
O -0.693 -3.172 -0.173
C -0.335 -1.882 0.284
C 1.077 -1.617 -0.199
C 1.551 -0.261 0.304
C 0.738 0.848 -0.351
O 0.895 0.868 -1.754
C 2.231 0.938 -2.227
N 1.172 2.166 0.163
C 0.461 3.343 -0.338
C 1.601 2.249 1.424
N 2.005 2.345 2.512
C -0.751 0.633 -0.147
C -1.392 0.794 1.247
C -2.342 -0.366 0.872
C -1.317 -0.812 -0.202
H -1.914 -3.614 1.442
H -2.046 -4.654 0.006
H -2.763 -3.032 -0.007
H -0.328 -1.890 1.386
H 1.092 -1.650 -1.290
H 1.729 -2.409 0.167
H 2.612 -0.104 0.109
H 1.427 -0.204 1.387
H 2.796 1.708 -1.701
H 2.743 -0.020 -2.126
H 2.165 1.193 -3.281
H 1.056 4.226 -0.122
H -0.524 3.455 0.119
H 0.353 3.236 -1.413
H -1.284 1.248 -0.874
H -1.832 1.759 1.492
H -0.708 0.510 2.046
H -2.590 -1.083 1.652
H -3.261 0.003 0.418
H -1.705 -1.125 -1.171

Rotational constants (GHz): 0.874, 0.392, 0.350

## C=C(/C=C\CC#N)C(F)(F)F, C7H6F3N

17
C=C(/C=C\CC#N)C(F)(F)F C7H6F3N
C -0.824 0.505 -1.317
C -0.284 1.001 -0.202
C 0.948 0.504 0.431
C 1.226 -0.777 0.689
C 0.295 -1.934 0.443
C 0.612 -2.633 -0.805
N 0.862 -3.154 -1.806
C -0.914 2.181 0.484
F -0.047 3.197 0.586
F -1.288 1.865 1.731
F -1.992 2.639 -0.149
H -0.355 -0.315 -1.840
H -1.725 0.927 -1.734
H 1.673 1.255 0.718
H 2.184 -1.019 1.128
H 0.366 -2.651 1.260
H -0.737 -1.591 0.383

Rotational constants (GHz): 2.465, 0.556, 0.517

## CC(=O)OC[P@H]N, C3H8NO2P

15
CC(=O)OC[P@H]N C3H8NO2P
C -0.746 -2.398 -0.033
C -1.198 -0.969 -0.014
O -2.323 -0.584 -0.194
O -0.161 -0.140 0.235
C -0.493 1.261 0.259
P 1.031 2.259 0.508
N 2.145 1.569 -0.565
H 0.001 -2.535 -0.812
H -0.281 -2.650 0.918
H -1.597 -3.043 -0.216
H -0.973 1.532 -0.682
H -1.201 1.460 1.064
H 1.421 1.575 1.678
H 2.289 2.085 -1.415
H 2.086 0.576 -0.732

Rotational constants (GHz): 4.933, 1.067, 0.937

## Cc1cc(CN)oc1C#N, C7H8N2O

18
Cc1cc(CN)oc1C#N C7H8N2O
C 1.188 1.647 1.957
C 0.512 0.702 1.025
C -0.375 1.009 -0.055
C -0.744 -0.172 -0.619
C -1.614 -0.532 -1.773
N -0.938 -1.204 -2.878
O -0.149 -1.209 0.029
C 0.611 -0.656 1.021
C 1.351 -1.530 1.852
N 1.974 -2.212 2.553
H 1.790 2.368 1.406
H 0.455 2.202 2.540
H 1.838 1.112 2.646
H -0.699 1.986 -0.369
H -2.420 -1.180 -1.428
H -2.075 0.383 -2.143
H -0.165 -0.638 -3.206
H -0.540 -2.076 -2.557

Rotational constants (GHz): 2.311, 0.907, 0.682